Calculated isomers (gas phase, 298.15 K, ±0.5 kcal/mol)

**C10H16N6O2S2**

isomer: ΔH relative to the lowest isomer listed (kcal/mol)
CS[C@H]1[C@H](NN)[C@H](O)C[C@@H]1/N=C\O/N=C/c1csnn1: 0.0
CS[C@H]1[C@H](NN)[C@H](O)C[C@H]1/N=C\O/N=C/c1csnn1: 0.6
CS[C@H]1[C@H](NN)[C@@H](O)C[C@H]1/N=C/O/N=C\c1csnn1: 1.6
CS[C@H]1[C@@H](NN)[C@H](O)C[C@H]1/N=C\O/N=C/c1csnn1: 4.0

**C12H16O**

CCCC(=O)CCc1ccccc1: 0.0
CCCO/C=C/c1ccc(C)cc1: 18.9
CC(C)CO/C=C/c1ccccc1: 19.5
CC/C=C/OCc1ccc(C)cc1: 22.7
CCCO/C=C/Cc1ccccc1: 23.3
CC/C=C/OCCc1ccccc1: 23.4
CC(C)/C=C/OCc1ccccc1: 23.5
C=C[C@H](O/C=C\C#CC)C1CCC1: 91.1

**C6H9BN2O2**

NCc1ccncc1B(O)O: 0.0
OB(O)NNc1ccccc1: 2.8
C=C(C)c1cc(B(O)O)n[nH]1: 15.6
C=CCc1cc(B(O)O)n[nH]1: 20.5
NNc1ccc(B(O)O)cc1: 22.1
NNc1cccc(B(O)O)c1: 23.1